Acidities, calculated (gas phase, 298.15 K, ±2 kJ/mol):

C#CCC1CC=CCC1

ion formed        atom  deprotonation enthalpy (kJ/mol)
[C-]#CCC1CC=CCC1  C     1584.5

NC(=O)c1ccc(CO)cc1

ion formed              atom  deprotonation enthalpy (kJ/mol)
[NH-]C(=O)c1ccc(CO)cc1  N     1470.2
NC(=O)c1ccc(C[O-])cc1   O     1520.6

C=CCNC(=O)CC1CC1

ion formed            atom  deprotonation enthalpy (kJ/mol)
C=CC[N-]C(=O)CC1CC1   N     1492.9
C=CCNC(=O)[CH-]C1CC1  C     1557.5